## Acidities (computed, gas phase, 298.15 K, machine-learned potential, ±3 kJ/mol)

### N#CC1(C(F)F)CCNc2ccncc21

| ion formed | atom | deprotonation enthalpy (kJ/mol) |
| --- | --- | --- |
| N#CC1(C(F)F)CC[N-]c2ccncc21 | N | 1428.6 |

### N#CC1(C(N)CCO)CC(NO)C1

| ion formed | atom | deprotonation enthalpy (kJ/mol) |
| --- | --- | --- |
| N#CC1(C(N)CC[O-])CC(NO)C1 | O | 1490.7 |
| N#CC1(C(N)CCO)CC(N[O-])C1 | O | 1512.7 |
| N#CC1(C([NH-])CCO)CC(NO)C1 | N | 1530.3 |
| N#CC1(C(N)CCO)CC([N-]O)C1 | N | 1534.9 |

### N#CC1(CCCO)CC(B(O)O)C(F)(NO)C1

| ion formed | atom | deprotonation enthalpy (kJ/mol) |
| --- | --- | --- |
| N#CC1(CCCO)CC(B([O-])O)C(F)(NO)C1 | O | 1435.7 |
| N#CC1(CCC[O-])CC(B(O)O)C(F)(NO)C1 | O | 1521.3 |